**Reaction enthalpies from bond strengths (calculated, isolated molecules, 298.15 K, bond dissociation enthalpies in kJ/mol, from a machine-learned potential, ±2 kJ/mol)**

CC(C)(C)C1CCC(CN)CC1 + ClCl -> CC(C)(C)C1CCC(CN)CC1Cl + Cl: ΔH -119.9 kJ/mol
  broken: C-H in CC(C)(C)C1CCC(CN)CC1 411.2, Cl-Cl in ClCl 242.0
  formed: C-Cl in CC(C)(C)C1CCC(CN)CC1Cl 342.0, H-Cl in Cl 431.1

CP(C)CC(=O)C(=O)CS + Cl -> CP(CCl)CC(=O)C(=O)CS + [H][H]: ΔH 76.9 kJ/mol
  broken: C-H in CP(C)CC(=O)C(=O)CS 409.8, Cl-H in Cl 431.1
  formed: C-Cl in CP(CCl)CC(=O)C(=O)CS 328.6, H-H in [H][H] 435.4